Bonds broken and formed, calculated (isolated molecules, 298.15 K, bond dissociation enthalpies in kJ/mol, ±2 kJ/mol)

OCC(F)Cl + CCl -> C + OC(Cl)C(F)Cl; broken H-C in OCC(F)Cl 397.6, C-Cl in CCl 349.7; formed H-C in C 438.0, C-Cl in OC(Cl)C(F)Cl 334.8; ΔH 747.3 - 772.8 = -25.5 kJ/mol

C=C(C)C1CCCC1 + OO -> C=C(C)C1CCC(O)C1 + O; broken C-H in C=C(C)C1CCCC1 403.9, O-O in OO 209.5; formed C-O in C=C(C)C1CCC(O)C1 390.9, H-O in O 496.4; ΔH 613.4 - 887.3 = -273.9 kJ/mol